Heats of reaction, computed (gas phase, 298.15 K, machine-learned potential, ±0.6 kcal/mol)

| reaction | heat of reaction (kcal/mol) | Gibbs energy of reaction (kcal/mol) | log10 K |
| --- | --- | --- | --- |
| NCC1C=COC1 + hydrogen chloride, Cl -> NCC1COCC1Cl | -10.9 | -0.4 | 0.3 |
| NCC1C=COC1 + methane, C -> CC1C=COC1 + methylamine, CN | 5.5 | 3.1 | -2.3 |
| NCC1C=COC1 + bromine, BrBr -> NCC1COC(Br)C1Br | -28.9 | -17.7 | 13.0 |
| NCC1C=COC1 + water, O -> NCC1COC(O)C1 | -15.3 | -4.2 | 3.1 |
| O=C(O)C1C=COC1 + water, O -> O=C(O)C1COCC1O | -7.6 | 4.2 | -3.1 |
| O=C(O)C1C=COC1 -> C1=COCC1 + carbon dioxide, O=C=O | -6.1 | -16.4 | 12.0 |
| O=C(O)C1C=COC1 + water, O -> O=C(O)C1COC(O)C1 | -16.0 | -3.8 | 2.8 |
| O=C(O)C1C=COC1 + hydrogen bromide, Br -> O=C(O)C1COCC1Br | -12.1 | -1.2 | 0.9 |
| O=C(O)CC1C=COC1 + methane, C -> acetic acid, CC(=O)O + CC1C=COC1 | 3.3 | 0.5 | -0.3 |
| O=C(O)CC1C=COC1 + hydrogen bromide, Br -> O=C(O)CC1COC(Br)C1 | -16.9 | -5.8 | 4.3 |
| O=C(O)CC1C=COC1 + hydrogen bromide, Br -> O=C(O)CC1COCC1Br | -13.0 | -1.9 | 1.4 |
| O=C(O)CC1C=COC1 + hydrogen chloride, Cl -> O=C(O)CC1COCC1Cl | -11.2 | -0.3 | 0.2 |
| O=CC1C=COC1 + bromine, BrBr -> O=CC1COC(Br)C1Br | -27.5 | -16.0 | 11.8 |
| O=CC1C=COC1 + hydrogen, [H][H] -> O=CC1CCOC1 | -25.2 | -16.6 | 12.1 |
| O=CC1C=COC1 + water, O -> O=CC1COC(O)C1 | -16.0 | -4.4 | 3.3 |
| O=CC1C=COC1 + methanol, CO -> COC(O)C1C=COC1 | -14.1 | -0.9 | 0.7 |
| O=[N+]([O-])C1C=COC1 + chlorine, ClCl -> O=[N+]([O-])C1C=COC1Cl + hydrogen chloride, Cl | -29.1 | -28.4 | 20.9 |
| O=[N+]([O-])C1C=COC1 + water, O -> O=[N+]([O-])C1COCC1O | -5.0 | 6.6 | -4.9 |
| O=[N+]([O-])C1C=COC1 + chlorine, ClCl -> O=[N+]([O-])C1(Cl)C=COC1 + hydrogen chloride, Cl | -24.9 | -24.5 | 17.9 |
| O=[N+]([O-])C1C=COC1 + bromine, BrBr -> O=[N+]([O-])C1COC(Br)C1Br | -23.7 | -12.1 | 8.9 |
| OB(O)C1C=COC1 + hydrogen, [H][H] -> OB(O)C1CCOC1 | -26.5 | -17.3 | 12.7 |
| OB(O)C1C=COC1 + bromine, BrBr -> OB(O)C1COC(Br)C1Br | -29.7 | -18.3 | 13.4 |
| OB(O)C1C=COC1 + hydrogen chloride, Cl -> OB(O)C1COCC1Cl | -12.2 | -1.1 | 0.8 |
| OB(O)C1C=COC1 + hydrogen bromide, Br -> OB(O)C1COCC1Br | -14.0 | -3.2 | 2.3 |
| OCC1C=COC1 + bromine, BrBr -> OCC1COC(Br)C1Br | -28.1 | -16.7 | 12.2 |
| OCC1C=COC1 + chlorine, ClCl -> OC(Cl)C1C=COC1 + hydrogen chloride, Cl | -33.7 | -33.3 | 24.4 |
| OCC1C=COC1 -> C=C1C=COC1 + water, O | 4.2 | -7.1 | 5.2 |
| OCC1C=COC1 + methane, C -> CC1C=COC1 + methanol, CO | 7.1 | 4.7 | -3.4 |
| OCCC1C=COC1 + chlorine, ClCl -> OCCC1(Cl)C=COC1 + hydrogen chloride, Cl | -33.5 | -32.5 | 23.8 |
| OCCC1C=COC1 + bromine, BrBr -> OCCC1COC(Br)C1Br | -30.0 | -18.5 | 13.6 |
| OCCC1C=COC1 + hydrogen, [H][H] -> OCCC1CCOC1 | -26.6 | -16.9 | 12.4 |
| OCCC1C=COC1 -> C=CC1C=COC1 + water, O | 8.6 | -2.7 | 2.0 |
| BrC1CCOCC1 -> C1=CCOCC1 + hydrogen bromide, Br | 18.8 | 7.8 | -5.7 |
| BrC1CCOCC1 + ammonia, N -> NC1CCOCC1 + hydrogen bromide, Br | 5.1 | 5.7 | -4.2 |
| BrC1CCOCC1 + chlorine, ClCl -> ClC1COCCC1Br + hydrogen chloride, Cl | -29.3 | -28.7 | 21.0 |
| BrC1CCOCC1 + hydrogen chloride, Cl -> ClC1CCOCC1 + hydrogen bromide, Br | 1.8 | 1.8 | -1.3 |
| C#CC1CCOCC1 + methane, C -> acetylene, C#C + CC1CCOCC1 | 8.4 | 8.7 | -6.4 |
| C#CC1CCOCC1 + chlorine, ClCl -> C#CC1CCOC(Cl)C1 + hydrogen chloride, Cl | -34.1 | -33.4 | 24.5 |
| C#CC1CCOCC1 + hydrogen, [H][H] -> C=CC1CCOCC1 | -40.4 | -31.6 | 23.1 |
| C#CC1CCOCC1 + chlorine, ClCl -> C#CC1(Cl)CCOCC1 + hydrogen chloride, Cl | -29.3 | -28.5 | 20.9 |
| C1CC(C2CC2)CCO1 + hydrogen, [H][H] -> CCCC1CCOCC1 | -35.4 | -27.8 | 20.4 |
| C1CC(C2CC2)CCO1 + chlorine, ClCl -> ClC1CC(C2CC2)CCO1 + hydrogen chloride, Cl | -34.6 | -34.0 | 24.9 |
| C1CC(C2CC2)CCO1 + chlorine, ClCl -> ClC1CC1C1CCOCC1 + hydrogen chloride, Cl | -28.3 | -28.0 | 20.5 |
| C1CC(C2CC2)CCO1 + hydrogen, [H][H] -> CC(C)C1CCOCC1 | -36.1 | -28.1 | 20.6 |
| CN(C)C1CCOCC1 + chlorine, ClCl -> CN(CCl)C1CCOCC1 + hydrogen chloride, Cl | -35.2 | -34.6 | 25.4 |
| CN(C)C1CCOCC1 + chlorine, ClCl -> CN(C)C1CCOCC1Cl + hydrogen chloride, Cl | -30.0 | -29.3 | 21.5 |